Tautomers (calculated, gas phase, 298.15 K, machine-learned potential, ±0.02 eV)

tautomer A: tautomer B | ΔH (A to B) (eV) | ΔG (A to B) (eV) | B at equilibrium (%)
- C=C(O)C1CCCCC1P(C)C: CC(=O)C1CCCCC1P(C)C | -0.519 | -0.535 | >99